Conformers, computed (isolated molecules, atoms numbered as in the SMILES, hydrogens last, machine-learned potential, ±0.004 eV)

CC(=O)COC(=O)/C=C/S:

conformer: shape | energy above the lowest (eV)
1: C1-C2-C4-O5 172°; C2-C4-O5-C6 -72°; C4-O5-C6-O7 -6°; O5-C6-C8-C9 180°; C8-C9-S10-H18 0° | 0.000
2: C1-C2-C4-O5 -4°; C2-C4-O5-C6 -79°; C4-O5-C6-O7 2°; O5-C6-C8-C9 -178°; C8-C9-S10-H18 0° | 0.003
3: C1-C2-C4-O5 -8°; C2-C4-O5-C6 -77°; C4-O5-C6-O7 2°; O5-C6-C8-C9 -179°; C8-C9-S10-H18 -178° | 0.012
4: C1-C2-C4-O5 173°; C2-C4-O5-C6 -72°; C4-O5-C6-O7 -5°; O5-C6-C8-C9 -179°; C8-C9-S10-H18 180° | 0.012
5: C1-C2-C4-O5 170°; C2-C4-O5-C6 -72°; C4-O5-C6-O7 -6°; O5-C6-C8-C9 -4°; C8-C9-S10-H18 1° | 0.024

CC(=O)COC(=O)/C=C\S(C)(=O)=O:

1: C1-C2-C4-O5 -13°; C2-C4-O5-C6 -78°; C4-O5-C6-O7 2°; O5-C6-C8-C9 -138°; C8-C9-S10-C11 -82° | 0.000
2: C1-C2-C4-O5 172°; C2-C4-O5-C6 -73°; C4-O5-C6-O7 -2°; O5-C6-C8-C9 119°; C8-C9-S10-C11 85° | 0.004
3: C1-C2-C4-O5 178°; C2-C4-O5-C6 171°; C4-O5-C6-O7 13°; O5-C6-C8-C9 57°; C8-C9-S10-C11 -93° | 0.017

CC(=O)N/C=C/C(=O)OCCF:

1: C1-C2-N4-C5 -178°; C2-N4-C5-C6 -180°; C5-C6-C7-O8 0°; C6-C7-O9-C10 179°; C7-O9-C10-C11 -81° | 0.000
2: C1-C2-N4-C5 0°; C2-N4-C5-C6 180°; C5-C6-C7-O8 0°; C6-C7-O9-C10 -180°; C7-O9-C10-C11 81° | 0.007
3: C1-C2-N4-C5 -178°; C2-N4-C5-C6 179°; C5-C6-C7-O8 180°; C6-C7-O9-C10 -180°; C7-O9-C10-C11 80° | 0.013
4: C1-C2-N4-C5 -178°; C2-N4-C5-C6 179°; C5-C6-C7-O8 -1°; C6-C7-O9-C10 179°; C7-O9-C10-C11 178° | 0.014
5: C1-C2-N4-C5 0°; C2-N4-C5-C6 180°; C5-C6-C7-O8 0°; C6-C7-O9-C10 179°; C7-O9-C10-C11 -179° | 0.019